Calculated positions (Å) and forces (eV/Å, ±0.009), distorted molecules. Atoms in the order of the SMILES, hydrogens last

CN(C)COC(=O)OCCC(=O)O:

Energy above the relaxed shape: 0.413 eV

atom x y z Fx Fy Fz
C1 2.535 -1.596 -1.290 2.031 2.250 -0.665
N2 2.814 -1.135 0.071 0.813 -1.240 0.184
C3 2.822 -2.301 0.999 -0.913 0.752 -1.371
C4 2.064 -0.027 0.517 -0.204 -1.259 -3.287
O5 0.672 -0.444 0.494 -1.061 1.312 0.954
C6 -0.146 0.570 0.867 0.684 -0.198 -0.882
O7 0.197 1.705 1.079 0.257 0.099 0.306
O8 -1.384 0.145 0.858 -1.236 -0.517 0.146
C9 -2.413 1.127 1.160 0.651 -0.056 -1.968
C10 -2.713 1.974 -0.097 -1.335 -0.186 1.018
C11 -3.418 1.160 -1.160 -0.120 -0.560 0.030
O12 -4.121 0.197 -0.965 0.177 0.385 0.181
O13 -3.181 1.621 -2.398 0.026 0.256 -0.240
H14 2.637 -0.677 -1.958 -0.302 -1.187 0.637
H15 1.587 -2.032 -1.440 -1.286 -0.563 -0.009
H16 3.325 -2.292 -1.618 -0.365 0.213 0.292
H17 3.055 -1.974 1.987 0.172 0.189 0.708
H18 3.574 -2.996 0.645 0.044 -0.130 0.064
H19 1.823 -2.772 0.978 0.411 -0.104 0.228
H20 2.173 0.798 -0.215 -0.009 -0.291 0.692
H21 2.355 0.207 1.476 0.429 0.829 2.058
H22 -3.273 0.543 1.418 -0.318 -0.179 0.334
H23 -2.043 1.766 1.918 0.113 0.486 0.916
H24 -3.436 2.783 0.218 0.771 -0.672 -0.400
H25 -1.825 2.425 -0.486 0.447 0.329 -0.185
H26 -3.703 1.086 -3.016 0.121 0.040 0.258

C=CC[C@@H](O)/C=C\[SiH3]:

Energy above the relaxed shape: 1.071 eV

atom x y z Fx Fy Fz
C1 1.281 -2.509 0.148 2.010 -0.861 1.920
C2 0.152 -1.979 -0.220 -2.265 2.148 1.326
C3 -0.885 -1.397 0.797 -0.617 -1.766 -0.368
C4 -0.868 0.113 0.908 -2.818 -0.664 -2.083
O5 0.329 0.537 1.217 4.790 2.089 1.719
C6 -1.346 0.735 -0.384 -0.328 1.085 -2.241
C7 -0.704 1.620 -1.217 2.645 -0.998 5.147
Si8 0.992 2.540 -0.630 -1.801 -1.787 -3.011
H9 2.064 -2.829 -0.499 0.167 -0.082 -0.808
H10 1.577 -2.644 1.204 -0.626 0.015 -0.469
H11 -0.010 -1.690 -1.225 -0.285 -0.180 -0.989
H12 -1.927 -1.710 0.500 1.012 0.112 0.321
H13 -0.671 -1.796 1.808 -0.111 0.002 -0.527
H14 -1.567 0.462 1.683 0.051 -0.369 0.031
H15 1.080 0.030 0.866 -0.824 -0.075 -0.074
H16 -2.334 0.419 -0.725 0.020 -0.204 0.201
H17 -1.088 2.011 -2.074 -1.462 0.654 -2.242
H18 2.112 1.632 -0.639 0.558 -0.461 0.323
H19 1.257 3.350 -1.854 0.014 0.320 0.363
H20 0.878 3.291 0.532 -0.130 1.021 1.462

CS[C@@H](O)CC(=O)Cc1ccccc1:

Energy above the relaxed shape: 0.685 eV

atom x y z Fx Fy Fz
C1 1.410 1.300 4.369 -0.005 0.019 0.000
S2 0.824 1.348 2.668 -0.005 -0.004 0.014
C3 0.946 -0.440 2.305 -0.001 -0.029 0.007
O4 0.241 -1.235 3.213 0.028 0.007 -0.001
C5 0.486 -0.647 0.862 0.023 0.019 -0.018
C6 -0.974 -0.271 0.699 -0.034 0.011 0.019
O7 -1.823 -0.776 1.410 0.011 -0.011 -0.004
C8 -1.332 0.739 -0.366 -0.186 -0.112 0.146
C9 -0.875 0.279 -1.727 1.644 1.843 -0.069
C10 -1.460 -0.845 -2.312 0.350 0.282 -0.162
C11 -1.033 -1.299 -3.554 -0.016 -0.021 0.008
C12 -0.012 -0.634 -4.226 -0.084 0.181 0.361
C13 0.578 0.485 -3.651 0.229 1.653 1.827
C14 0.204 1.041 -2.353 -4.745 -9.070 -4.694
H15 1.314 2.306 4.771 -0.002 -0.005 -0.006
H16 2.453 0.996 4.406 0.011 -0.004 0.000
H17 0.799 0.614 4.947 -0.003 0.000 0.000
H18 1.995 -0.718 2.400 -0.010 0.003 0.002
H19 -0.687 -1.220 2.940 -0.016 0.006 -0.004
H20 0.589 -1.706 0.622 0.001 0.003 -0.001
H21 1.115 -0.077 0.180 -0.019 -0.017 0.018
H22 -2.410 0.888 -0.333 -0.008 0.007 0.032
H23 -0.839 1.678 -0.106 -0.016 -0.017 0.003
H24 -2.255 -1.363 -1.790 0.017 0.052 0.039
H25 -1.496 -2.169 -3.997 -0.002 -0.001 -0.004
H26 0.319 -0.986 -5.193 0.026 0.067 0.051
H27 1.369 1.008 -4.169 0.066 -0.096 -0.227
H28 0.608 1.810 -1.961 2.741 5.234 2.667

CC/C=C\C=N\OC:

Energy above the relaxed shape: 3.672 eV

atom x y z Fx Fy Fz
C1 1.856 1.479 -2.239 -4.652 2.213 -3.284
C2 1.828 0.614 -1.142 3.895 -6.469 0.211
C3 1.456 1.145 0.081 -0.042 3.336 3.135
C4 0.480 0.705 0.839 -3.583 -0.400 4.160
C5 -0.427 -0.514 0.645 0.416 4.542 3.262
N6 -1.427 -0.709 1.520 4.208 -0.486 -4.833
O7 -1.999 -1.824 0.808 -4.722 0.692 4.345
C8 -3.267 -1.880 1.864 4.643 -9.288 -2.948
H9 2.239 1.104 -3.128 0.750 -1.223 -1.489
H10 2.332 2.410 -2.153 0.492 1.368 0.838
H11 0.694 1.680 -2.502 2.472 0.078 0.342
H12 2.871 0.301 -0.874 0.122 0.297 -0.587
H13 1.509 -0.488 -1.377 -0.493 2.193 0.321
H14 2.082 2.064 0.463 -1.433 -1.687 -0.872
H15 0.139 1.302 1.838 1.193 -1.502 -2.385
H16 -0.344 -1.053 -0.249 -0.033 -1.022 -0.915
H17 -3.688 -2.905 1.407 -0.032 2.565 1.169
H18 -3.842 -1.084 1.847 -2.353 3.766 -0.144
H19 -2.721 -2.230 2.766 -0.849 1.028 -0.327

O=C(CF)C(=O)CBr:

Energy above the relaxed shape: 4.231 eV

atom x y z Fx Fy Fz
O1 0.460 0.585 -1.537 0.002 -0.783 0.872
C2 0.052 -0.170 -0.662 -2.953 -0.524 -8.018
C3 -0.994 -1.418 -1.112 11.827 -0.892 3.056
F4 -1.069 -1.573 -2.361 -1.162 -0.073 -3.371
C5 0.368 0.025 0.679 3.932 17.221 -12.393
O6 0.275 -0.713 1.399 -2.786 -19.035 17.978
C7 0.923 1.360 1.043 0.340 0.933 3.379
Br8 -0.649 2.465 1.146 -0.377 0.495 0.051
H9 -0.258 -2.281 -0.550 -2.127 1.487 -1.711
H10 -1.670 -1.290 -0.468 -6.860 0.639 3.760
H11 1.393 1.352 2.119 -0.999 -0.238 -2.188
H12 1.567 1.814 0.374 1.162 0.770 -1.413

C#CCCSSCCC(=O)O:

Energy above the relaxed shape: 0.268 eV

atom x y z Fx Fy Fz
C1 0.225 1.807 1.656 0.009 0.002 -0.001
C2 -0.842 1.304 1.408 -0.020 0.015 0.002
C3 -2.129 0.695 1.082 0.217 -0.101 -0.333
C4 -2.648 1.082 -0.298 0.861 0.219 -1.023
S5 -1.426 0.636 -1.811 -1.664 0.778 1.825
S6 -1.269 -1.330 -1.499 0.274 -0.614 -0.120
C7 0.219 -1.485 -0.465 0.011 -0.072 0.013
C8 1.416 -0.767 -1.049 0.029 -0.030 0.004
C9 2.629 -0.911 -0.177 -0.001 -0.041 0.040
O10 2.694 -1.540 0.847 -0.004 0.021 -0.029
O11 3.683 -0.236 -0.682 0.040 0.011 0.018
H12 1.161 2.253 1.885 0.006 -0.005 0.002
H13 -2.870 0.990 1.829 -0.028 0.013 -0.060
H14 -2.044 -0.391 1.137 0.004 -0.034 0.026
H15 -2.772 2.163 -0.374 0.101 -0.044 -0.091
H16 -3.611 0.608 -0.476 0.180 -0.145 -0.271
H17 0.019 -1.130 0.542 0.004 0.020 0.008
H18 0.392 -2.560 -0.413 0.015 0.011 0.008
H19 1.660 -1.142 -2.044 -0.002 0.001 0.005
H20 1.205 0.298 -1.160 0.007 -0.004 0.002
H21 4.417 -0.385 -0.072 -0.037 -0.001 -0.023